Electron affinities of radicals (computed, isolated molecules, 298.15 K, ±0.019 eV)

radical: anion | electron affinity (eV)
COC(=O)[C](C)N: COC(=O)[C-](C)N | 0.838
COC(=O)C(C)[NH]: COC(=O)C(C)[NH-] | 1.210
[CH2]C(=O)CCCS: [CH2-]C(=O)CCCS | 2.135
CC(=O)[CH]CCS: CC(=O)[CH-]CCS | 2.040
CC(=O)CCC[S]: CC(=O)CCC[S-] | 2.264